Computed positions (pm), relaxed molecules. Atoms in no particular order

atom x y z
H1 77.8 191.3 166.6
H2 -166.1 346.0 14.5
H3 218.9 221.5 63.2
C4 71.4 -170.3 -202.5
C5 -68.9 -336.0 234.5
H6 91.2 29.6 -279.0
H7 103.2 -217.1 -294.7
C8 37.5 -248.9 -93.5
C9 -3.7 -188.4 25.8
P10 17.4 214.0 -72.0
C11 -151.7 239.6 -4.6
H12 -42.3 -4.3 126.7
C13 114.5 247.2 80.5
H14 109.1 353.7 102.7
H15 42.3 -356.6 -99.3
C16 64.7 -31.5 -193.8
C17 -10.2 -49.1 33.7
H18 -168.7 184.7 88.1
H19 -95.6 -395.4 318.3
C20 23.8 30.7 -75.7
H21 -225.3 208.1 -78.4
C22 -39.0 -268.5 139.0

Bonds of each atom but hydrogen, with their lengths:
C4: H7 108.2, C8 138.6, C16 139.2
C5: H19 106.1, C22 120.7
C8: C4 138.6, C9 140.0, H15 108.0
C9: C8 140.0, C17 139.7, C22 143.1
P10: C11 183.8, C13 183.8, C20 183.4
C11: H2 109.1, P10 183.8, H18 109.1, H21 108.9
C13: H1 109.0, H3 108.9, P10 183.8, H14 108.9
C16: C4 139.2, H6 108.1, C20 139.6
C17: C9 139.7, H12 108.1, C20 139.6
C20: P10 183.4, C16 139.6, C17 139.6
C22: C5 120.7, C9 143.1

Triple bond: C5#C22
Aromatic bonds: C4:C8, C4:C16, C8:C9, C9:C17, C16:C20, C17:C20

SMILES: C#Cc1cccc(P(C)C)c1

Atoms in the order of the SMILES: C5, C22, C9, C8, C4, C16, C20, P10, C13, C11, C17

atom x y z
C1 -197.3 -91.9 -20.8
C2 -19.7 -130.3 153.1
N3 111.7 193.9 -98.7
H4 64.5 -78.5 -104.8
H5 66.3 -88.7 205.5
H6 -109.8 58.1 104.3
O7 277.7 44.8 -7.0
H8 12.8 -221.5 102.9
C9 148.1 94.8 2.1
H10 -275.5 -118.6 50.2
H11 136.3 291.2 -107.0
H12 136.9 130.0 104.4
H13 -167.8 -182.7 -73.7
O14 -92.7 160.6 -211.7
H15 -238.1 -22.1 -93.6
H16 -94.7 -157.7 227.1
C17 -2.7 128.5 -138.7
C18 29.6 8.4 -48.4
C19 -77.2 -32.2 51.6
H20 291.5 13.9 -97.0

Bonds of each atom but hydrogen, with their lengths:
C1: H10 108.9, H13 109.1, H15 108.8, C19 152.4
C2: H5 109.0, H8 109.1, H16 108.9, C19 152.4
N3: C9 146.0, H11 100.7, C17 137.7
O7: C9 139.2, H20 96.2
C9: N3 146.0, O7 139.2, H12 108.8, C18 155.1
O14: C17 120.2
C17: N3 137.7, O14 120.2, C18 153.7
C18: H4 109.3, C9 155.1, C17 153.7, C19 151.8
C19: C1 152.4, C2 152.4, H6 109.5, C18 151.8

Double bond: O14=C17

SMILES: CC(C)[C@H]1C(=O)N[C@@H]1O

Atoms in the order of the SMILES: C2, C19, C1, C18, C17, O14, N3, C9, O7

atom x y z
H1 -396.7 -55.1 -120.9
H2 -338.4 136.9 24.0
H3 136.3 -189.4 118.0
C4 19.0 -7.8 118.4
C5 349.6 -100.5 -10.2
C6 -131.0 142.2 -20.1
H7 -70.8 -67.0 134.7
H8 175.0 144.7 25.6
H9 440.4 -40.9 -6.8
H10 -226.0 -79.9 -159.7
H11 367.5 -196.5 39.1
C12 -259.4 66.8 -4.0
O13 248.7 -27.9 56.8
H14 -308.5 65.2 -215.1
H15 -133.8 231.3 -81.8
H16 -252.7 -5.2 77.5
H17 321.8 -118.8 -114.3
H18 54.4 26.5 216.0
H19 97.9 -126.7 -43.7
C20 -300.5 -5.2 -132.4
C21 -12.0 110.8 32.0
C22 125.4 -98.2 58.4
O23 94.1 194.5 8.6

Bonds of each atom but hydrogen, with their lengths:
C4: H7 108.8, H18 109.3, C21 150.0, C22 152.0
C5: H9 108.7, H11 109.4, O13 141.2, H17 109.3
C6: C12 149.8, H15 108.4, C21 133.6
C12: H2 109.3, C6 149.8, H16 109.0, C20 152.8
O13: C5 141.2, C22 141.9
C20: H1 109.0, H10 109.0, C12 152.8, H14 108.9
C21: C4 150.0, C6 133.6, O23 137.2
C22: H3 109.5, C4 152.0, O13 141.9, H19 109.5
O23: H8 96.5, C21 137.2

Double bond: C6=C21

SMILES: CC/C=C(/O)CCOC

Atoms in the order of the SMILES: C20, C12, C6, C21, O23, C4, C22, O13, C5